**Enthalpies of isomers of C11H13NO3 (calculated, isolated molecules, 298.15 K, ±0.2 kcal/mol)**

| isomer | ΔH relative to the lowest isomer listed (kcal/mol) |
| --- | --- |
| O=[N+]([O-])[C@H]1CCC[C@H](c2ccccc2)O1 | 0.0 |
| O=[N+]([O-])[C@H]1CCC[C@@H](c2ccccc2)O1 | 2.0 |